# Tautomers, computed (isolated molecules, 298.15 K, from a machine-learned potential, ±0.016 eV)

tautomer A: tautomer B; ΔH (A to B) (eV); ΔG (A to B) (eV)
- O=CC1CCC1C(F)F: OC=C1CCC1C(F)F; 0.367; 0.387
- O=[N+]([O-])C1CCC1 (nitrocyclobutane): [O-][N+](O)=C1CCC1; 0.599; 0.565